Reaction thermochemistry (computed, isolated molecules, 298.15 K, from a machine-learned potential, ±3 kJ/mol)

| reaction | ΔH (kJ/mol) |
| --- | --- |
| C=Cc1cscc1SC + Br → CSc1cscc1CCBr | -65 |
| C=Cc1cscc1SC + C → C=C + CSc1cscc1C | 28 |
| C=Cc1cscc1SC + BrBr → CSc1cscc1C(Br)CBr | -112 |
| C=Cc1cscc1SC + ClCl → C=Cc1csc(Cl)c1SC + Cl | -105 |
| C=Cc1cscc1SC + Br → CSc1cscc1C(C)Br | -72 |
| C=Cc1cscc1SC + O[N+](=O)[O-] → C=Cc1csc([N+](=O)[O-])c1SC + O | -95 |
| C=Cc1cscc1SC + Cl → CSc1cscc1C(C)Cl | -61 |
| C=Cc1cscc1SC + Cl → CSc1cscc1CCCl | -56 |
| C=Cc1cscc1[N+](=O)[O-] + ClCl → C=Cc1csc(Cl)c1[N+](=O)[O-] + Cl | -88 |
| C=Cc1cscc1[N+](=O)[O-] + ClCl → C=Cc1c([N+](=O)[O-])csc1Cl + Cl | -99 |
| C=Cc1cscc1[N+](=O)[O-] + 3 [H][H] → C=Cc1cscc1N + 2 O | -463 |
| C=Cc1cscc1[N+](=O)[O-] + Cl → CC(Cl)c1cscc1[N+](=O)[O-] | -63 |
| C=Cc1cscc1[N+](=O)[O-] + O → CC(O)c1cscc1[N+](=O)[O-] | -50 |
| C=Cc1cscc1[N+](=O)[O-] + C → C=C + Cc1cscc1[N+](=O)[O-] | 20 |
| C=Cc1cscc1[N+](=O)[O-] + O → O=[N+]([O-])c1cscc1CCO | -37 |
| C=Cc1cscc1[N+](=O)[O-] + [H][H] → CCc1cscc1[N+](=O)[O-] | -126 |
| CC(=O)Nc1ccsc1 + O[N+](=O)[O-] → CC(=O)Nc1cscc1[N+](=O)[O-] + O | -131 |
| CC(=O)Nc1ccsc1 + C → CC + O=CNc1ccsc1 | 37 |
| CC(=O)Nc1ccsc1 + O → CC(=O)O + Nc1ccsc1 | 15 |
| CC(=O)Nc1ccsc1 + ClCl → O=C(CCl)Nc1ccsc1 + Cl | -113 |
| CC(=O)Nc1ccsc1 + O[N+](=O)[O-] → CC(=O)Nc1ccsc1[N+](=O)[O-] + O | -128 |
| CC(=O)Nc1ccsc1 + ClCl → CC(=O)Nc1ccsc1Cl + Cl | -108 |
| CC(=O)Nc1ccsc1 + ClCl → CC(=O)Nc1cscc1Cl + Cl | -123 |